Electron affinities of radicals, computed (isolated molecules, 298.15 K, machine-learned potential, ±0.6 kcal/mol)

radical	anion	electron affinity (kcal/mol)
[CH2]C(=O)OCNC(=O)C(N)C1CC1	[CH2-]C(=O)OCNC(=O)C(N)C1CC1	51.8
CC(=O)OC[N]C(=O)C(N)C1CC1	CC(=O)OC[N-]C(=O)C(N)C1CC1	75.4
CC(=O)OCNC(=O)[C](N)C1CC1	CC(=O)OCNC(=O)[C-](N)C1CC1	24.9
[CH2]S(=O)(=O)Cn1ncc2c(S)cnnc21	[CH2-]S(=O)(=O)Cn1ncc2c(S)cnnc21	60.4
CS(=O)(=O)[CH]n1ncc2c(S)cnnc21	CS(=O)(=O)[CH-]n1ncc2c(S)cnnc21	57.4
CS(=O)(=O)Cn1ncc2c([S])cnnc21	CS(=O)(=O)Cn1ncc2c([S-])cnnc21	84.9
[O]Cc1ccc2ccc(C(F)(F)F)nc2c1	[O-]Cc1ccc2ccc(C(F)(F)F)nc2c1	58.8
CN(C)CCC[CH]C#N	CN(C)CCC[CH-]C#N	31.8
[NH]C(=O)c1nc2ccc(Cl)cc2[nH]1	[NH-]C(=O)c1nc2ccc(Cl)cc2[nH]1	81.7
NC(=O)C1=Nc2ccc(Cl)cc2[N]1	NC(=O)c1nc2ccc(Cl)cc2[n-]1	88.9
[NH]C(=O)c1ccccc1F	[NH-]C(=O)c1ccccc1F	70.6
[CH2]C(=O)c1c[nH]c(OC)n1	[CH2-]C(=O)c1c[nH]c(OC)n1	39.8
COC1=NC(C(C)=O)=C[N]1	COc1nc(C(C)=O)c[n-]1	66.2